Computed electron affinities of radicals (isolated molecules, 298.15 K, ±1.8 kJ/mol)

radical	anion	electron affinity (kJ/mol)
CNC1=NC=C[N]1	CNc1ncc[n-]1	176.0
C[N]c1ncccn1	C[N-]c1ncccn1	220.4
C[N]c1ncco1	C[N-]c1ncco1	179.3
C[N]c1ncn(C=O)n1	C[N-]c1ncn(C=O)n1	223.1
CNC1=NC=N[N]1	CNc1ncn[n-]1	239.2